**Calculated conformers (gas phase, atoms numbered as in the SMILES, hydrogens last, machine-learned potential, ±0.4 kJ/mol)**

**O=C(O)/C=C(/CCO)C1CC1**

| conformer | shape | energy above the lowest (kJ/mol) |
| --- | --- | --- |
| 1 | O1-C2-O3-H12 0°; O1-C2-C4-C5 2°; C4-C5-C6-C7 -87°; C5-C6-C7-O8 67°; C6-C7-O8-H18 -60° | 0.00 |
| 2 | O1-C2-O3-H12 0°; O1-C2-C4-C5 1°; C4-C5-C6-C7 -85°; C5-C6-C7-O8 -174°; C6-C7-O8-H18 -178° | 3.86 |
| 3 | O1-C2-O3-H12 0°; O1-C2-C4-C5 1°; C4-C5-C6-C7 -85°; C5-C6-C7-O8 -172°; C6-C7-O8-H18 -65° | 4.39 |
| 4 | O1-C2-O3-H12 0°; O1-C2-C4-C5 1°; C4-C5-C6-C7 -87°; C5-C6-C7-O8 74°; C6-C7-O8-H18 -168° | 7.10 |
| 5 | O1-C2-O3-H12 0°; O1-C2-C4-C5 179°; C4-C5-C6-C7 -88°; C5-C6-C7-O8 67°; C6-C7-O8-H18 -60° | 8.36 |

**O=C(O)/C=C(\CCO)C1CC1**

| conformer | shape | energy above the lowest (kJ/mol) |
| --- | --- | --- |
| 1 | O1-C2-O3-H12 1°; O1-C2-C4-C5 18°; C4-C5-C6-C7 -95°; C5-C6-C7-O8 60°; C6-C7-O8-H18 34°; hydrogen bond O8-H···O1 1.98 Å | 0.00 |
| 2 | O1-C2-O3-H12 0°; O1-C2-C4-C5 7°; C4-C5-C6-C7 -83°; C5-C6-C7-O8 -179°; C6-C7-O8-H18 -68° | 6.97 |
| 3 | O1-C2-O3-H12 1°; O1-C2-C4-C5 -160°; C4-C5-C6-C7 -104°; C5-C6-C7-O8 53°; C6-C7-O8-H18 40° | 9.96 |
| 4 | O1-C2-O3-H12 0°; O1-C2-C4-C5 -2°; C4-C5-C6-C7 78°; C5-C6-C7-O8 60°; C6-C7-O8-H18 61° | 10.40 |

**O=C(O)/C=C(/CO)C1CC1**

| conformer | shape | energy above the lowest (kJ/mol) |
| --- | --- | --- |
| 1 | O1-C2-O3-H11 0°; O1-C2-C4-C5 0°; C4-C5-C6-O7 -101°; C5-C6-O7-H15 55°; C4-C5-C8-C9 -133° | 0.00 |
| 2 | O1-C2-O3-H11 0°; O1-C2-C4-C5 2°; C4-C5-C6-O7 11°; C5-C6-O7-H15 -176°; C4-C5-C8-C9 -125° | 2.75 |
| 3 | O1-C2-O3-H11 0°; O1-C2-C4-C5 -180°; C4-C5-C6-O7 -101°; C5-C6-O7-H15 55°; C4-C5-C8-C9 -132° | 6.93 |
| 4 | O1-C2-O3-H11 0°; O1-C2-C4-C5 -13°; C4-C5-C6-O7 1°; C5-C6-O7-H15 72°; C4-C5-C8-C9 -66° | 10.49 |
| 5 | O1-C2-O3-H11 -1°; O1-C2-C4-C5 160°; C4-C5-C6-O7 -5°; C5-C6-O7-H15 174°; C4-C5-C8-C9 -61° | 16.69 |

**O=C(O)/C=C(/Cc1ccccc1)C1CC1**

| conformer | shape | energy above the lowest (kJ/mol) |
| --- | --- | --- |
| 1 | O1-C2-O3-H16 0°; O1-C2-C4-C5 -2°; C4-C5-C6-C7 101°; C5-C6-C7-C8 -38°; C4-C5-C13-C14 -159° | 0.00 |
| 2 | O1-C2-O3-H16 0°; O1-C2-C4-C5 1°; C4-C5-C6-C7 13°; C5-C6-C7-C8 -94°; C4-C5-C13-C14 -131° | 0.69 |
| 3 | O1-C2-O3-H16 0°; O1-C2-C4-C5 1°; C4-C5-C6-C7 111°; C5-C6-C7-C8 -53°; C4-C5-C13-C14 164° | 1.45 |
| 4 | O1-C2-O3-H16 0°; O1-C2-C4-C5 -10°; C4-C5-C6-C7 -115°; C5-C6-C7-C8 -110°; C4-C5-C13-C14 -144° | 9.89 |

**O=C(O)/C=C(\Cc1ccccc1)C1CC1**

| conformer | shape | energy above the lowest (kJ/mol) |
| --- | --- | --- |
| 1 | O1-C2-O3-H16 0°; O1-C2-C4-C5 10°; C4-C5-C6-C7 -106°; C5-C6-C7-C8 -101°; C4-C5-C13-C14 17° | 0.00 |
| 2 | O1-C2-O3-H16 0°; O1-C2-C4-C5 11°; C4-C5-C6-C7 -105°; C5-C6-C7-C8 74°; C4-C5-C13-C14 -16° | 0.92 |

**O=C(O)/C=C(\Cl)C1CC1**

| conformer | shape | energy above the lowest (kJ/mol) |
| --- | --- | --- |
| 1 | O1-C2-O3-H10 0°; O1-C2-C4-C5 -2°; C4-C5-C7-C8 -92° | 0.00 |
| 2 | O1-C2-O3-H10 0°; O1-C2-C4-C5 -177°; C4-C5-C7-C8 92° | 3.69 |
| 3 | O1-C2-O3-H10 180°; O1-C2-C4-C5 178°; C4-C5-C7-C8 24° | 9.62 |